## Effects of one substituent, calculated (isolated molecules, 298.15 K, ±2 kJ/mol)

### Bond dissociation enthalpy

substituent: molecule | product | bond dissociation enthalpy (kJ/mol)
silyl: C=CCCOCOC[SiH3] | [CH2]OCCC=C + [O]C[SiH3] | 343
H: C=CCCOCOC | [CH2]OCCC=C + C[O] | 371
acetamido: C=CCCOCOCNC(C)=O | [CH2]OCCC=C + CC(=O)NC[O] | 372
phenyl: C=CCCOCOCc1ccccc1 | [CH2]OCCC=C + [O]Cc1ccccc1 | 373
2-furyl: C=CCCOCOCc1ccco1 | [CH2]OCCC=C + [O]Cc1ccco1 | 375

4-methoxyphenyl: COc1ccc(C(=O)CCC=O)cc1 | COc1ccc(C(=O)C[CH]C=O)cc1 + [H] | 383
2-hydroxyethyl: O=CCCC(=O)CCO | O=C[CH]CC(=O)CCO + [H] | 386
4-nitrophenyl: O=CCCC(=O)c1ccc([N+](=O)[O-])cc1 | O=C[CH]CC(=O)c1ccc([N+](=O)[O-])cc1 + [H] | 386
ethyl: CCC(=O)CCC=O | CCC(=O)C[CH]C=O + [H] | 386
allyl: C=CCC(=O)CCC=O | C=CCC(=O)C[CH]C=O + [H] | 388

### Proton affinity

substituent: molecule | product | proton affinity (kJ/mol)
H: CC(C)C=O | CC(C)C=[OH+] | 788
4-cyanophenyl: CC(C=O)Cc1ccc(C#N)cc1 | CC(C=[OH+])Cc1ccc(C#N)cc1 | 793
vinyl: C=CCC(C)C=O | C=CCC(C)C=[OH+] | 798
fluoromethyl: CC(C=O)CCF | CC(C=[OH+])CCF | 811
methylthio: CSCC(C)C=O | CSCC(C)C=[OH+] | 844